# Effects of one substituent (calculated, gas phase, 298.15 K, ±0.02 eV)

## Bond dissociation enthalpy

| substituent | molecule | product | bond dissociation enthalpy (eV) |
| --- | --- | --- | --- |
| oxiranyl | NCC1CO1 (aminomethyloxirane) | N[CH]C1CO1 + [H] | 3.861 |
| cyano | N#CCN | N#C[CH]N + [H] | 3.636 |
| ethynyl | C#CCN (aminomethylacetylene) | C#C[CH]N + [H] | 3.548 |
| carboxymethyl | NCCC(=O)O | N[CH]CC(=O)O + [H] | 3.999 |
| trifluoromethoxy | NCOC(F)(F)F | N[CH]OC(F)(F)F + [H] | 4.279 |

## Hydrogenation of the C=C bond with [H][H]

| substituent | molecule | product | reaction enthalpy (eV) |
| --- | --- | --- | --- |
| methyl | CC1=CC1CC#N | CC1CC1CC#N | -2.173 |
| cyclopropyl | N#CCC1C=C1C1CC1 | N#CCC1CC1C1CC1 | -2.080 |
| phenyl | N#CCC1C=C1c1ccccc1 | N#CCC1CC1c1ccccc1 | -2.060 |
| 4-methoxyphenyl | COc1ccc(C2=CC2CC#N)cc1 | COc1ccc(C2CC2CC#N)cc1 | -2.016 |
| dihydroxyboryl | N#CCC1C=C1B(O)O | N#CCC1CC1B(O)O | -2.102 |

## Proton affinity

| substituent | molecule | product | proton affinity (eV) |
| --- | --- | --- | --- |
| 4-methoxyphenyl | COc1ccc(CN(C=O)C[Si](C)(C)C)cc1 | COc1ccc(CN(C=[OH+])C[Si](C)(C)C)cc1 | 9.696 |
| trifluoromethyl | C[Si](C)(C)CN(C=O)CC(F)(F)F | C[Si](C)(C)CN(C=[OH+])CC(F)(F)F | 9.135 |
| H | CN(C=O)C[Si](C)(C)C | CN(C=[OH+])C[Si](C)(C)C | 9.480 |
| methoxy | COCN(C=O)C[Si](C)(C)C | COCN(C=[OH+])C[Si](C)(C)C | 9.417 |
| 2-oxopropyl | CC(=O)CCN(C=O)C[Si](C)(C)C | CC(=O)CCN(C=[OH+])C[Si](C)(C)C | 9.849 |